# Conformers of N[C@]1(Cc2ccc3nc[nH]c3c2)CCCSCNC1 (calculated, isolated molecules, atoms numbered as in the SMILES, hydrogens last, from a machine-learned potential, ±0.1 kcal/mol)

| conformer | shape | ΔE (kcal/mol) |
| --- | --- | --- |
| 1 | H20-N1-C2-C3 -178°; N1-C2-C3-C4 62°; C2-C3-C4-C5 -88° | 0.00 |
| 2 | H20-N1-C2-C3 64°; N1-C2-C3-C4 -60°; C2-C3-C4-C5 -93° | 0.73 |
| 3 | H20-N1-C2-C3 -177°; N1-C2-C3-C4 176°; C2-C3-C4-C5 -96° | 0.92 |
| 4 | H20-N1-C2-C3 78°; N1-C2-C3-C4 -174°; C2-C3-C4-C5 -82° | 1.41 |
| 5 | H20-N1-C2-C3 -174°; N1-C2-C3-C4 60°; C2-C3-C4-C5 94° | 1.64 |